Computed electron affinities of radicals (gas phase, 298.15 K, machine-learned potential, ±3 kJ/mol)

| radical | anion | electron affinity (kJ/mol) |
| --- | --- | --- |
| [CH2]S(=O)(=O)CC=Cc1cccc(C#N)c1 | [CH2-]S(=O)(=O)CC=Cc1cccc(C#N)c1 | 254.0 |
| CS(=O)(=O)[CH]C=Cc1cccc(C#N)c1 | CS(=O)(=O)[CH-]C=Cc1cccc(C#N)c1 | 254.3 |
| [CH2]S(=O)(=O)CC=Cc1cccc(C(=O)O)c1 | [CH2-]S(=O)(=O)CC=Cc1cccc(C(=O)O)c1 | 240.7 |
| CS(=O)(=O)[CH]C=Cc1cccc(C(=O)O)c1 | CS(=O)(=O)[CH-]C=Cc1cccc(C(=O)O)c1 | 234.8 |
| CS(=O)(=O)CC=Cc1cccc(C([O])=O)c1 | CS(=O)(=O)CC=Cc1cccc(C(=O)[O-])c1 | 377.6 |
| [CH2]S(=O)(=O)CC=Cc1cccc(C(N)=O)c1 | [CH2-]S(=O)(=O)CC=Cc1cccc(C(N)=O)c1 | 276.5 |
| CS(=O)(=O)[CH]C=Cc1cccc(C(N)=O)c1 | CS(=O)(=O)[CH-]C=Cc1cccc(C(N)=O)c1 | 233.9 |
| CS(=O)(=O)CC=Cc1cccc(C([NH])=O)c1 | CS(=O)(=O)CC=Cc1cccc(C([NH-])=O)c1 | 323.3 |
| [CH2]S(=O)(=O)CC=Cc1cccc(CN)c1 | [CH2-]S(=O)(=O)CC=Cc1cccc(CN)c1 | 234.0 |
| CS(=O)(=O)[CH]C=Cc1cccc(CN)c1 | CS(=O)(=O)[CH-]C=Cc1cccc(CN)c1 | 220.8 |
| CS(=O)(=O)CC=Cc1cccc(C[NH])c1 | CS(=O)(=O)CC=Cc1cccc(C[NH-])c1 | 151.0 |
| [CH2]S(=O)(=O)CC=Cc1cccc(Cl)c1 | [CH2-]S(=O)(=O)CC=Cc1cccc(Cl)c1 | 240.2 |
| CS(=O)(=O)[CH]C=Cc1cccc(Cl)c1 | CS(=O)(=O)[CH-]C=Cc1cccc(Cl)c1 | 234.1 |
| [CH2]S(=O)(=O)CC=Cc1cccc(F)c1 | [CH2-]S(=O)(=O)CC=Cc1cccc(F)c1 | 238.4 |
| CS(=O)(=O)[CH]C=Cc1cccc(F)c1 | CS(=O)(=O)[CH-]C=Cc1cccc(F)c1 | 230.3 |
| [CH2]S(=O)(=O)CC=Cc1cccc(O)c1 | [CH2-]S(=O)(=O)CC=Cc1cccc(O)c1 | 243.6 |
| CS(=O)(=O)[CH]C=Cc1cccc(O)c1 | CS(=O)(=O)[CH-]C=Cc1cccc(O)c1 | 220.8 |
| CS(=O)(=O)CC=Cc1cccc([O])c1 | CS(=O)(=O)CC=Cc1cccc([O-])c1 | 264.1 |
| [CH2]S(=O)(=O)CC=Cc1cccc(S)c1 | [CH2-]S(=O)(=O)CC=Cc1cccc(S)c1 | 237.5 |
| CS(=O)(=O)[CH]C=Cc1cccc(S)c1 | CS(=O)(=O)[CH-]C=Cc1cccc(S)c1 | 227.2 |
| CS(=O)(=O)CC=Cc1cccc([S])c1 | CS(=O)(=O)CC=Cc1cccc([S-])c1 | 263.2 |
| [CH2]S(=O)(=O)CC=Cc1cccc([N+](=O)[O-])c1 | [CH2-]S(=O)(=O)CC=Cc1cccc([N+](=O)[O-])c1 | 260.3 |
| CS(=O)(=O)[CH]C=Cc1cccc([N+](=O)[O-])c1 | CS(=O)(=O)[CH-]C=Cc1cccc([N+](=O)[O-])c1 | 257.7 |
| [CH2]S(=O)(=O)c1cccc(C=CCBr)c1 | [CH2-]S(=O)(=O)c1cccc(C=CCBr)c1 | 243.6 |
| [CH2]S(=O)(=O)c1cccc(C=CCC=O)c1 | [CH2-]S(=O)(=O)c1cccc(C=CCC=O)c1 | 243.2 |
| CS(=O)(=O)c1cccc(C=C[CH]C=O)c1 | CS(=O)(=O)c1cccc(C=C[CH-]C=O)c1 | 238.4 |
| [CH2]S(=O)(=O)c1cccc(C=CCCN)c1 | [CH2-]S(=O)(=O)c1cccc(C=CCCN)c1 | 233.1 |
| CS(=O)(=O)c1cccc(C=CCC[NH])c1 | CS(=O)(=O)c1cccc(C=CCC[NH-])c1 | 158.4 |